# Effects of one substituent, calculated (gas phase, 298.15 K, ±0.03 eV)

## Bond dissociation enthalpy

| substituent | molecule | product | bond dissociation enthalpy (eV) |
| --- | --- | --- | --- |
| fluoro | N#Cc1ccc(C(O)CC(=O)CF)cc1 | N#Cc1ccc([CH]O)cc1 + [CH2]C(=O)CF | 2.975 |
| difluoromethyl | N#Cc1ccc(C(O)CC(=O)CC(F)F)cc1 | N#Cc1ccc([CH]O)cc1 + [CH2]C(=O)CC(F)F | 3.000 |
| bromo | N#Cc1ccc(C(O)CC(=O)CBr)cc1 | N#Cc1ccc([CH]O)cc1 + [CH2]C(=O)CBr | 3.008 |
| mercapto | N#Cc1ccc(C(O)CC(=O)CS)cc1 | N#Cc1ccc([CH]O)cc1 + [CH2]C(=O)CS | 3.040 |
| aminomethyl | N#Cc1ccc(C(O)CC(=O)CCN)cc1 | N#Cc1ccc([CH]O)cc1 + [CH2]C(=O)CCN | 3.045 |
| H | CC(=O)CC(O)c1ccc(C#N)cc1 | [CH2]C(C)=O + N#Cc1ccc([CH]O)cc1 | 3.048 |
| isopropenyl | C=C(C)CC(=O)CC(O)c1ccc(C#N)cc1 | [CH2]C(=O)CC(=C)C + N#Cc1ccc([CH]O)cc1 | 3.053 |

| substituent | molecule | product | bond dissociation enthalpy (eV) |
| --- | --- | --- | --- |
| vinyl | C=CCOC(=O)C(O)NC(C)=O | C=C[CH]OC(=O)C(O)NC(C)=O + [H] | 3.656 |
| ethynyl | C#CCOC(=O)C(O)NC(C)=O | C#C[CH]OC(=O)C(O)NC(C)=O + [H] | 3.818 |
| cyano | CC(=O)NC(O)C(=O)OCC#N | CC(=O)NC(O)C(=O)O[CH]C#N + [H] | 3.972 |
| carboxy | CC(=O)NC(O)C(=O)OCC(=O)O | CC(=O)NC(O)C(=O)O[CH]C(=O)O + [H] | 4.130 |
| carbamoyl | CC(=O)NC(O)C(=O)OCC(N)=O | CC(=O)NC(O)C(=O)O[CH]C(N)=O + [H] | 4.218 |
| chloro | CC(=O)NC(O)C(=O)OCCl | CC(=O)NC(O)C(=O)O[CH]Cl + [H] | 4.233 |
| dimethylamino | CC(=O)NC(O)C(=O)OCN(C)C | CC(=O)NC(O)C(=O)O[CH]N(C)C + [H] | 4.259 |
| methyl | CCOC(=O)C(O)NC(C)=O | C[CH]OC(=O)C(O)NC(C)=O + [H] | 4.261 |
| ethyl | CCCOC(=O)C(O)NC(C)=O | CC[CH]OC(=O)C(O)NC(C)=O + [H] | 4.283 |
| hydroxy | CC(=O)NC(O)C(=O)OCO | CC(=O)NC(O)C(=O)O[CH]O + [H] | 4.295 |
| acetamido | CC(=O)NCOC(=O)C(O)NC(C)=O | CC(=O)N[CH]OC(=O)C(O)NC(C)=O + [H] | 4.330 |
| acetoxy | CC(=O)NC(O)C(=O)OCOC(C)=O | CC(=O)NC(O)C(=O)O[CH]OC(C)=O + [H] | 4.331 |
| tert-butyl | CC(=O)NC(O)C(=O)OCC(C)(C)C | CC(=O)NC(O)C(=O)O[CH]C(C)(C)C + [H] | 4.331 |
| bromo | CC(=O)NC(O)C(=O)OCBr | CC(=O)NC(O)C(=O)O[CH]Br + [H] | 4.343 |
| nitro | CC(=O)NC(O)C(=O)OC[N+](=O)[O-] | CC(=O)NC(O)C(=O)O[CH][N+](=O)[O-] + [H] | 4.364 |
| hydroxymethyl | CC(=O)NC(O)C(=O)OCCO | CC(=O)NC(O)C(=O)O[CH]CO + [H] | 4.366 |
| trifluoromethyl | CC(=O)NC(O)C(=O)OCC(F)(F)F | CC(=O)NC(O)C(=O)O[CH]C(F)(F)F + [H] | 4.369 |
| methoxy | COCOC(=O)C(O)NC(C)=O | CO[CH]OC(=O)C(O)NC(C)=O + [H] | 4.374 |
| methylsulfonyl | CC(=O)NC(O)C(=O)OCS(C)(=O)=O | CC(=O)NC(O)C(=O)O[CH]S(C)(=O)=O + [H] | 4.418 |
| fluoro | CC(=O)NC(O)C(=O)OCF | CC(=O)NC(O)C(=O)O[CH]F + [H] | 4.448 |

## Deprotonation enthalpy

| substituent | molecule | product | deprotonation enthalpy (eV) |
| --- | --- | --- | --- |
| nitro | NC(=O)CS(=O)(=O)NC[N+](=O)[O-] | NC(=O)CS(=O)(=O)[N-]C[N+](=O)[O-] | 13.877 |
| methylsulfonyl | CS(=O)(=O)CNS(=O)(=O)CC(N)=O | CS(=O)(=O)C[N-]S(=O)(=O)CC(N)=O | 13.932 |
| carboxy | NC(=O)CS(=O)(=O)NCC(=O)O | NC(=O)CS(=O)(=O)[N-]CC(=O)O | 14.008 |
| cyano | N#CCNS(=O)(=O)CC(N)=O | N#CC[N-]S(=O)(=O)CC(N)=O | 14.133 |
| trifluoromethyl | NC(=O)CS(=O)(=O)NCC(F)(F)F | NC(=O)CS(=O)(=O)[N-]CC(F)(F)F | 14.179 |
| carbamoyl | NC(=O)CNS(=O)(=O)CC(N)=O | NC(=O)C[N-]S(=O)(=O)CC(N)=O | 14.212 |
| fluoro | NC(=O)CS(=O)(=O)NCF | NC(=O)CS(=O)(=O)[N-]CF | 14.258 |
| acetoxy | CC(=O)OCNS(=O)(=O)CC(N)=O | CC(=O)OC[N-]S(=O)(=O)CC(N)=O | 14.335 |
| mercapto | NC(=O)CS(=O)(=O)NCS | NC(=O)CS(=O)(=O)[N-]CS | 14.375 |
| acetamido | CC(=O)NCNS(=O)(=O)CC(N)=O | CC(=O)NC[N-]S(=O)(=O)CC(N)=O | 14.393 |
| formyl | NC(=O)CS(=O)(=O)NCC=O | NC(=O)CS(=O)(=O)[N-]CC=O | 14.442 |
| methoxycarbonyl | COC(=O)CNS(=O)(=O)CC(N)=O | COC(=O)C[N-]S(=O)(=O)CC(N)=O | 14.484 |
| hydroxy | NC(=O)CS(=O)(=O)NCO | NC(=O)CS(=O)(=O)[N-]CO | 14.494 |
| tert-butyl | CC(C)(C)CNS(=O)(=O)CC(N)=O | CC(C)(C)C[N-]S(=O)(=O)CC(N)=O | 14.542 |
| vinyl | C=CCNS(=O)(=O)CC(N)=O | C=CC[N-]S(=O)(=O)CC(N)=O | 14.554 |
| H | CNS(=O)(=O)CC(N)=O | C[N-]S(=O)(=O)CC(N)=O | 14.561 |
| benzyl | NC(=O)CS(=O)(=O)NCCc1ccccc1 | NC(=O)CS(=O)(=O)[N-]CCc1ccccc1 | 14.591 |
| methyl | CCNS(=O)(=O)CC(N)=O | CC[N-]S(=O)(=O)CC(N)=O | 14.625 |
| cyclopropyl | NC(=O)CS(=O)(=O)NCC1CC1 | NC(=O)CS(=O)(=O)[N-]CC1CC1 | 14.628 |
| aminomethyl | NCCNS(=O)(=O)CC(N)=O | NCC[N-]S(=O)(=O)CC(N)=O | 14.646 |